Effects of one substituent, calculated (isolated molecules):

**Length of the C-C bond**

{"substituent": "H", "molecule": "CC(=S)OCS(C)(=O)=O", "length_of_the_c_c_bond_angstrom": 1.495}
{"substituent": "formyl", "molecule": "CS(=O)(=O)COC(=S)CC=O", "length_of_the_c_c_bond_angstrom": 1.498}
{"substituent": "ethyl", "molecule": "CCCC(=S)OCS(C)(=O)=O", "length_of_the_c_c_bond_angstrom": 1.499}
{"substituent": "fluoromethyl", "molecule": "CS(=O)(=O)COC(=S)CCF", "length_of_the_c_c_bond_angstrom": 1.502}
{"substituent": "fluoro", "molecule": "CS(=O)(=O)COC(=S)CF", "length_of_the_c_c_bond_angstrom": 1.509}

{"substituent": "H", "molecule": "CC(=O)C(F)(F)F", "length_of_the_c_c_bond_angstrom": 1.498}
{"substituent": "cyclopropyl", "molecule": "O=C(CC1CC1)C(F)(F)F", "length_of_the_c_c_bond_angstrom": 1.506}
{"substituent": "methoxymethyl", "molecule": "COCCC(=O)C(F)(F)F", "length_of_the_c_c_bond_angstrom": 1.508}
{"substituent": "carboxy", "molecule": "O=C(O)CC(=O)C(F)(F)F", "length_of_the_c_c_bond_angstrom": 1.509}
{"substituent": "phenoxy", "molecule": "O=C(COc1ccccc1)C(F)(F)F", "length_of_the_c_c_bond_angstrom": 1.519}

**Length of the C=O bond**

{"substituent": "ethyl", "molecule": "CCNCC(=O)O", "length_of_the_c_o_bond_angstrom": 1.199}
{"substituent": "nitro", "molecule": "O=C(O)CN[N+](=O)[O-]", "length_of_the_c_o_bond_angstrom": 1.200}
{"substituent": "4-methylphenyl", "molecule": "Cc1ccc(NCC(=O)O)cc1", "length_of_the_c_o_bond_angstrom": 1.202}
{"substituent": "acetamido", "molecule": "CC(=O)NNCC(=O)O", "length_of_the_c_o_bond_angstrom": 1.202}
{"substituent": "difluoromethyl", "molecule": "O=C(O)CNC(F)F", "length_of_the_c_o_bond_angstrom": 1.203}